Electron affinities of radicals, computed (isolated molecules, 298.15 K, ±1.8 kJ/mol)

{"radical": "[O]CC=CCCl", "anion": "[O-]CC=CCCl", "electron_affinity_kj_per_mol": 226}